# Conformers, calculated (isolated molecules, atoms numbered as in the SMILES, hydrogens last, ±0.4 kJ/mol)

## CNCC(=O)N(C)[C@H]1CNCS1

| conformer | shape | ΔE (kJ/mol) |
| --- | --- | --- |
| 1 | C1-N2-C3-C4 -156°; N2-C3-C4-O5 16°; C3-C4-N6-C7 -16°; C4-N6-C8-C9 -45°; hydrogen bond N10-H···O5 2.03 Å | 0.0 |
| 2 | C1-N2-C3-C4 74°; N2-C3-C4-O5 13°; C3-C4-N6-C7 5°; C4-N6-C8-C9 117° | 1.7 |
| 3 | C1-N2-C3-C4 -176°; N2-C3-C4-O5 109°; C3-C4-N6-C7 -10°; C4-N6-C8-C9 -46°; hydrogen bond N10-H···O5 2.02 Å | 2.2 |
| 4 | C1-N2-C3-C4 -65°; N2-C3-C4-O5 117°; C3-C4-N6-C7 -15°; C4-N6-C8-C9 -44°; hydrogen bond N10-H···O5 2.02 Å | 2.3 |
| 5 | C1-N2-C3-C4 -155°; N2-C3-C4-O5 13°; C3-C4-N6-C7 -170°; C4-N6-C8-C9 153° | 4.4 |

## CC(=O)N[C@H]1CCCC[C@H](CO[C@H]2CC[C@H](P(C)C)C2)N1

| conformer | shape | ΔE (kJ/mol) |
| --- | --- | --- |
| 1 | C1-C2-N4-C5 173°; C2-N4-C5-C6 77°; C9-C10-C11-O12 54°; C10-C11-O12-C13 -173°; C11-O12-C13-C14 79° | 0.0 |
| 2 | C1-C2-N4-C5 167°; C2-N4-C5-C6 77°; C9-C10-C11-O12 173°; C10-C11-O12-C13 -177°; C11-O12-C13-C14 80° | 4.5 |
| 3 | C1-C2-N4-C5 177°; C2-N4-C5-C6 143°; C9-C10-C11-O12 174°; C10-C11-O12-C13 166°; C11-O12-C13-C14 169°; hydrogen bond N21-H···O12 2.27 Å | 6.4 |
| 4 | C1-C2-N4-C5 176°; C2-N4-C5-C6 170°; C9-C10-C11-O12 60°; C10-C11-O12-C13 69°; C11-O12-C13-C14 62° | 7.0 |
| 5 | C1-C2-N4-C5 178°; C2-N4-C5-C6 173°; C9-C10-C11-O12 57°; C10-C11-O12-C13 177°; C11-O12-C13-C14 68° | 9.1 |

## CC(=O)N[C@H]1CCCC[C@H](CO[C@@H]2CC[C@H](P(C)C)C2)N1

| conformer | shape | ΔE (kJ/mol) |
| --- | --- | --- |
| 1 | C1-C2-N4-C5 -9°; C2-N4-C5-C6 170°; C9-C10-C11-O12 -180°; C10-C11-O12-C13 174°; C11-O12-C13-C14 -68° | 0.0 |
| 2 | C1-C2-N4-C5 176°; C2-N4-C5-C6 167°; C9-C10-C11-O12 64°; C10-C11-O12-C13 172°; C11-O12-C13-C14 -169° | 0.8 |
| 3 | C1-C2-N4-C5 -13°; C2-N4-C5-C6 174°; C9-C10-C11-O12 -177°; C10-C11-O12-C13 -104°; C11-O12-C13-C14 -176°; hydrogen bond N21-H···O12 2.29 Å | 1.0 |
| 4 | C1-C2-N4-C5 174°; C2-N4-C5-C6 168°; C9-C10-C11-O12 66°; C10-C11-O12-C13 -169°; C11-O12-C13-C14 -167° | 4.6 |
| 5 | C1-C2-N4-C5 178°; C2-N4-C5-C6 167°; C9-C10-C11-O12 -47°; C10-C11-O12-C13 -84°; C11-O12-C13-C14 -67° | 9.8 |

## CC(=O)N[C@H]1CCCC[C@@H](CO[C@H]2CC[C@H](P(C)C)C2)N1

| conformer | shape | ΔE (kJ/mol) |
| --- | --- | --- |
| 1 | C1-C2-N4-C5 173°; C2-N4-C5-C6 167°; C9-C10-C11-O12 178°; C10-C11-O12-C13 -165°; C11-O12-C13-C14 74°; hydrogen bond N21-H···O12 2.18 Å | 0.0 |
| 2 | C1-C2-N4-C5 -12°; C2-N4-C5-C6 155°; C9-C10-C11-O12 -176°; C10-C11-O12-C13 -171°; C11-O12-C13-C14 173°; hydrogen bond N21-H···O12 2.26 Å | 13.5 |
| 3 | C1-C2-N4-C5 167°; C2-N4-C5-C6 161°; C9-C10-C11-O12 63°; C10-C11-O12-C13 170°; C11-O12-C13-C14 170° | 15.4 |
| 4 | C1-C2-N4-C5 -177°; C2-N4-C5-C6 83°; C9-C10-C11-O12 -64°; C10-C11-O12-C13 -85°; C11-O12-C13-C14 163° | 19.4 |
| 5 | C1-C2-N4-C5 -8°; C2-N4-C5-C6 126°; C9-C10-C11-O12 -61°; C10-C11-O12-C13 176°; C11-O12-C13-C14 72° | 27.5 |

## CS(=O)(=O)N(C(=O)O)C(F)(F)F

| conformer | shape | ΔE (kJ/mol) |
| --- | --- | --- |
| 1 | C1-S2-N5-C6 117°; S2-N5-C6-O7 171°; N5-C6-O8-H16 7°; S2-N5-C9-F10 12°; hydrogen bond O8-H···O3 1.65 Å | 0.0 |
| 2 | C1-S2-N5-C6 -85°; S2-N5-C6-O7 40°; N5-C6-O8-H16 -176°; S2-N5-C9-F10 -160° | 0.2 |
| 3 | C1-S2-N5-C6 98°; S2-N5-C6-O7 134°; N5-C6-O8-H16 173°; S2-N5-C9-F10 46° | 0.4 |
| 4 | C1-S2-N5-C6 -50°; S2-N5-C6-O7 -14°; N5-C6-O8-H16 180°; S2-N5-C9-F10 162° | 12.0 |

16
CS(=O)(=O)N(C(=O)O)C(F)(F)F conformer 1, 0.0 kJ/mol
C -1.92 0.62 -0.47
S -0.91 -0.78 -0.13
O -1.31 -1.29 1.14
O -0.88 -1.63 -1.26
N 0.63 -0.12 0.13
C 1.41 -0.18 1.36
O 2.54 0.19 1.34
O 0.79 -0.61 2.43
C 1.37 0.40 -1.01
F 0.56 0.49 -2.06
F 2.38 -0.38 -1.34
F 1.82 1.61 -0.76
H -1.85 1.31 0.38
H -2.93 0.23 -0.56
H -1.60 1.09 -1.39
H -0.10 -0.95 2.21

16
CS(=O)(=O)N(C(=O)O)C(F)(F)F conformer 2, 0.2 kJ/mol
C 0.77 -0.11 -2.05
S -0.24 0.89 -1.02
O -1.59 0.76 -1.43
O 0.36 2.15 -0.81
N -0.14 0.08 0.48
C -1.02 -1.00 0.70
O -1.29 -1.79 -0.15
O -1.51 -0.99 1.93
C 0.74 0.56 1.51
F 0.99 -0.42 2.37
F 1.90 0.93 0.99
F 0.24 1.58 2.19
H 0.72 0.33 -3.04
H 1.79 -0.08 -1.66
H 0.36 -1.11 -2.04
H -2.06 -1.78 2.02

16
CS(=O)(=O)N(C(=O)O)C(F)(F)F conformer 3, 0.4 kJ/mol
C -1.32 -1.48 -0.69
S -0.62 -0.81 0.77
O -1.61 -0.08 1.47
O 0.17 -1.79 1.41
N 0.47 0.34 0.15
C 0.10 1.70 0.07
O 0.79 2.61 0.41
O -1.11 1.81 -0.49
C 1.87 0.03 0.09
F 2.04 -1.19 -0.41
F 2.47 0.09 1.26
F 2.48 0.88 -0.73
H -1.81 -0.68 -1.24
H -2.04 -2.23 -0.37
H -0.52 -1.94 -1.27
H -1.37 2.73 -0.42

16
CS(=O)(=O)N(C(=O)O)C(F)(F)F conformer 4, 12.0 kJ/mol
C 0.44 -0.86 1.87
S 0.39 -1.34 0.18
O -0.60 -2.33 -0.02
O 1.73 -1.53 -0.26
N -0.13 0.11 -0.62
C -1.26 0.74 -0.09
O -1.99 0.20 0.70
O -1.41 2.00 -0.51
C 0.70 0.65 -1.67
F 0.02 1.48 -2.43
F 1.14 -0.33 -2.45
F 1.75 1.30 -1.18
H 1.09 0.00 1.96
H 0.89 -1.72 2.37
H -0.56 -0.67 2.24
H -2.21 2.31 -0.09

## C=CC[C@H](NC(=C)C)C(=O)O

| conformer | shape | ΔE (kJ/mol) |
| --- | --- | --- |
| 1 | C1-C2-C3-C4 -113°; C2-C3-C4-N5 59°; C3-C4-N5-C6 175°; C4-N5-C6-C7 -15°; C3-C4-C9-O10 91° | 0.0 |
| 2 | C1-C2-C3-C4 -118°; C2-C3-C4-N5 54°; C3-C4-N5-C6 147°; C4-N5-C6-C7 20°; C3-C4-C9-O10 -68° | 1.3 |
| 3 | C1-C2-C3-C4 -118°; C2-C3-C4-N5 -179°; C3-C4-N5-C6 176°; C4-N5-C6-C7 -16°; C3-C4-C9-O10 76° | 3.3 |
| 4 | C1-C2-C3-C4 -123°; C2-C3-C4-N5 -60°; C3-C4-N5-C6 107°; C4-N5-C6-C7 -21°; C3-C4-C9-O10 115°; hydrogen bond N5-H···O10 2.17 Å | 3.9 |
| 5 | C1-C2-C3-C4 110°; C2-C3-C4-N5 -60°; C3-C4-N5-C6 -53°; C4-N5-C6-C7 -27°; C3-C4-C9-O10 -26° | 9.2 |